A distorted molecule: computed positions (pm) and forces (nN, ±0.014); atoms in the order of the SMILES, hydrogens last

# O=CC=C=Cc1ccc(Cl)cc1

Energy above the relaxed shape: 43 zJ

atom  x (pm)  y (pm)  z (pm)  Fx (nN)  Fy (nN)  Fz (nN)
O1    -287.3  183.3   -368.0  -0.285   -0.095   -0.079
C2    -208.9  111.7   -310.1  0.007    0.920    -0.296
C3    -85.0   166.0   -250.8  0.110    1.292    -0.335
C4    0.5     86.9    -191.4  1.290    -1.634   1.532
C5    78.3    0.2     -125.8  -1.676   2.128    -1.743
C6    64.6    -27.7   16.9    1.969    -1.688   1.538
C7    159.2   -120.7  74.4    -1.858   1.090    0.128
C8    152.0   -155.9  210.1   1.355    -0.277   -2.598
C9    52.5    -97.1   284.7   1.115    -1.787   3.526
Cl10  47.1    -141.6  457.3   -0.185   0.455    -1.265
C11   -37.4   -8.4    236.2   -2.217   3.019    -1.526
C12   -31.8   30.9    100.3   1.747    -2.721   1.120
H13   -226.7  4.2     -300.7  0.143    -0.401   0.192
H14   -67.3   275.1   -261.7  -0.282   -1.382   0.113
H15   155.6   -46.1   -186.2  0.122    -0.307   0.515
H16   233.5   -166.3  9.9     -0.066   0.147    0.147
H17   225.6   -227.3  249.5   -0.980   0.736    0.085
H18   -112.0  39.6    301.9   0.812    -0.820   -0.611
H19   -104.3  95.0    58.9    -1.122   1.325    -0.444